## Calculated electron affinities of radicals (gas phase, 298.15 K, from a machine-learned potential, ±2 kJ/mol)

| radical | anion | electron affinity (kJ/mol) |
| --- | --- | --- |
| O=C([N]c1cnsn1)c1nnno1 | O=C([N-]c1cnsn1)c1nnno1 | 409 |